Computed reaction thermochemistry (gas phase, 298.15 K, ±2 kJ/mol)

reaction: heat of reaction (kJ/mol); ΔG (kJ/mol)
- CCc1cc(NC(C)=O)[nH]n1 + C ⇌ CC + CCc1cc(NC=O)[nH]n1: 38.8; 38.1
- CCc1cc(S)[nH]n1 + C ⇌ CC + Cc1cc(S)[nH]n1: 9.8; 5.5
- CCc1cc[nH]n1 + ClCl ⇌ CCc1n[nH]cc1Cl + Cl: -112.6; -110.5
- CCc1ccn[nH]1 + ClCl ⇌ ClCCc1ccn[nH]1 + Cl: -121.5; -117.8